Distorted molecules: computed positions (nm), relaxed positions (nm), forces (kJ/mol/nm, ±9) and work on the way back, half of force times distance (kJ/mol); atoms in the order of the SMILES, hydrogens last

## CO[C@@H]1O[C@H]1[S@](C)=O

atom x y z x0 y0 z0 Fx Fy Fz work
C1 -0.0815 -0.1328 0.2663 -0.0891 -0.1321 0.2692 -5134 -1166 858 20.3
O2 -0.1159 -0.0321 0.1709 -0.1149 -0.0314 0.1720 362 -81 -69 0.1
C3 -0.0613 -0.0586 0.0503 -0.0552 -0.0592 0.0532 2406 2518 -132 6.4
O4 0.0866 -0.0244 0.0381 0.0832 -0.0240 0.0405 -1523 776 -506 2.1
C5 -0.0086 0.0591 -0.0341 -0.0146 0.0518 -0.0308 -82 -8594 205 32.0
S6 -0.0163 0.0338 -0.2082 -0.0094 0.0312 -0.2095 2452 -1822 212 10.7
C7 0.1439 0.1151 -0.2245 0.1471 0.1170 -0.2281 -8 -1435 -2321 2.8
O8 -0.1168 0.1190 -0.2650 -0.1148 0.1197 -0.2642 -1595 1554 -678 -1.3
H9 0.0195 -0.1362 0.2889 0.0175 -0.1374 0.2913 1855 -66 226 -1.5
H10 -0.1466 -0.1033 0.3612 -0.1438 -0.1039 0.3585 1576 -722 -1822 4.9
H11 -0.1262 -0.2383 0.2290 -0.1242 -0.2293 0.2341 1249 2118 789 12.8
H12 -0.0733 -0.1574 0.0151 -0.0789 -0.1560 0.0099 -437 -758 -772 2.7
H13 -0.0319 0.1468 -0.0047 -0.0319 0.1540 0.0016 -1097 6024 2238 28.7
H14 0.2204 0.0641 -0.1706 0.2227 0.0657 -0.1690 318 -403 615 0.5
H15 0.1717 0.1110 -0.3320 0.1727 0.1142 -0.3337 -252 185 604 -0.3
H16 0.1303 0.2132 -0.1938 0.1337 0.2199 -0.1952 -93 1873 556 5.7

Sum of the work: 126.6 kJ/mol. Energy above the relaxed shape: 126.4 kJ/mol

## NC(=O)[C@H]1CC[C@@H](B(O)O)CC1

atom x y z x0 y0 z0 Fx Fy Fz work
N1 0.2304 -0.2058 0.1131 0.2363 -0.2132 0.1095 8757 -5939 3544 41.4
C2 0.1416 -0.1492 0.0507 0.1410 -0.1498 0.0376 -2865 2722 -10162 66.6
O3 0.1495 -0.1481 -0.0905 0.1476 -0.1445 -0.0846 -204 36 5618 16.8
C4 0.0418 -0.0767 0.1204 0.0321 -0.0821 0.1182 -5133 -1553 -1016 30.2
C5 0.0671 0.0678 0.1386 0.0712 0.0658 0.1371 9628 -3653 -7202 28.8
C6 0.0618 0.1449 0.0056 0.0556 0.1461 0.0085 -725 -1023 -1262 -0.2
C7 -0.0935 0.1373 -0.0521 -0.0874 0.1364 -0.0513 3662 -2321 -1750 11.5
B8 -0.0948 0.0877 -0.2083 -0.0901 0.0949 -0.2043 1075 762 1924 9.1
O9 -0.0149 0.0003 -0.2682 -0.0121 -0.0009 -0.2606 2516 -2874 2184 13.5
O10 -0.1772 0.1543 -0.2871 -0.1811 0.1583 -0.2847 -1151 6117 12016 28.9
C11 -0.1784 0.0478 0.0257 -0.1747 0.0387 0.0303 -575 -3455 3084 21.7
C12 -0.1137 -0.1031 0.0419 -0.1060 -0.0961 0.0501 2640 1604 -1693 8.8
H13 0.2407 -0.2396 0.2167 0.2306 -0.2211 0.2091 -941 1485 -2623 28.5
H14 0.3147 -0.2457 0.0512 0.3136 -0.2552 0.0608 -2647 1078 1635 4.2
H15 0.0354 -0.1311 0.2123 0.0294 -0.1289 0.2168 -389 173 1126 3.9
H16 0.0097 0.0992 0.2012 0.0075 0.1077 0.2152 -5967 3900 7113 72.9
H17 0.1812 0.0593 0.1736 0.1739 0.0723 0.1738 -2153 1131 -119 15.2
H18 0.1382 0.1056 -0.0744 0.1300 0.1113 -0.0633 -1486 413 1633 16.3
H19 0.0923 0.2462 0.0248 0.0800 0.2504 0.0291 -183 545 -10 2.2
H20 -0.1357 0.2292 -0.0521 -0.1351 0.2343 -0.0447 -1059 2995 27 7.4
H21 0.0454 -0.0559 -0.1969 0.0467 -0.0478 -0.1992 -1414 1515 -1993 7.5
H22 -0.1812 0.1254 -0.3617 -0.1777 0.1231 -0.3739 -687 -4984 -13348 86.0
H23 -0.1923 0.0843 0.1359 -0.1982 0.0823 0.1276 -91 -510 -1739 8.0
H24 -0.2780 0.0251 -0.0169 -0.2705 0.0236 -0.0199 339 679 137 0.6
H25 -0.1757 -0.1654 0.1082 -0.1693 -0.1616 0.1098 276 53 -595 0.5
H26 -0.0835 -0.1509 -0.0730 -0.0933 -0.1441 -0.0470 -1222 1103 3473 54.9

Sum of the work: 585.4 kJ/mol. Energy above the relaxed shape: 577.7 kJ/mol

## FC(F)c1cncs1

atom x y z x0 y0 z0 Fx Fy Fz work
F1 0.0864 -0.1996 0.1413 0.0744 -0.2047 0.1388 -305 -684 -1017 4.8
C2 0.0525 -0.1657 0.0072 0.0528 -0.1651 0.0106 -4516 -504 5075 7.8
F3 -0.0349 -0.2598 -0.0401 -0.0375 -0.2521 -0.0416 475 740 402 1.9
C4 0.0031 -0.0301 0.0223 0.0017 -0.0261 0.0058 618 1936 -4603 41.4
C5 0.0500 0.0771 -0.0675 0.0595 0.0795 -0.0581 728 -3099 2757 12.7
N6 -0.0094 0.1935 -0.0522 -0.0070 0.1989 -0.0481 -950 825 128 1.3
C7 -0.1140 0.1780 0.0227 -0.1146 0.1831 0.0234 -1732 261 671 1.4
S8 -0.1477 0.0108 0.0768 -0.1428 0.0244 0.0829 -501 2080 885 15.6
H9 0.1353 -0.1682 -0.0402 0.1461 -0.1754 -0.0447 5320 -487 -3505 38.4
H10 0.1432 0.0725 -0.1176 0.1514 0.0745 -0.1144 584 -228 -536 1.3
H11 -0.1777 0.2630 0.0535 -0.1837 0.2629 0.0456 278 -840 -257 0.2

Sum of the work: 127.0 kJ/mol. Energy above the relaxed shape: 124.0 kJ/mol

## CC(=O)NC/C(S)=N\O

atom x y z x0 y0 z0 Fx Fy Fz work
C1 0.0513 0.2195 -0.1586 0.0503 0.2049 -0.1603 -3252 -6908 -4313 55.7
C2 -0.0246 0.1301 -0.0597 -0.0310 0.1238 -0.0630 810 -785 -2157 3.4
O3 -0.0946 0.1750 0.0236 -0.1022 0.1759 0.0215 -1889 2093 2714 5.3
N4 -0.0256 -0.0068 -0.0727 -0.0227 -0.0112 -0.0763 5184 5237 -7160 8.9
C5 -0.0868 -0.0803 0.0080 -0.0897 -0.0967 0.0195 572 -10089 6027 116.6
C6 -0.0092 -0.0977 0.1510 -0.0116 -0.1093 0.1482 3369 -3553 -3565 21.6
S7 -0.0796 -0.0398 0.2860 -0.0681 -0.0295 0.2939 -1173 1484 3088 13.1
N8 0.0981 -0.1791 0.1689 0.0954 -0.1785 0.1594 -1871 991 -1844 11.6
O9 0.1291 -0.2509 0.0373 0.1254 -0.2422 0.0366 -13173 8800 -1947 63.3
H10 0.1233 0.1489 -0.2183 0.1077 0.1437 -0.2294 -1548 1142 366 7.1
H11 0.1155 0.2697 -0.1119 0.1176 0.2690 -0.1039 4289 4818 3769 17.9
H12 -0.0219 0.2693 -0.2242 -0.0173 0.2690 -0.2165 674 -28 428 3.2
H13 0.0516 -0.0474 -0.1233 0.0515 -0.0510 -0.1310 -160 19 -109 0.4
H14 -0.0924 -0.1978 -0.0281 -0.1011 -0.1955 -0.0243 -8 2912 663 4.6
H15 -0.1736 -0.0565 0.0485 -0.1876 -0.0547 0.0398 -4187 1661 530 28.5
H16 -0.1132 0.0833 0.2397 -0.1204 0.0742 0.2267 44 -428 -103 2.5
H17 0.1957 -0.2914 0.0543 0.2044 -0.2919 0.0592 12319 -7365 3613 64.3

Sum of the work: 427.9 kJ/mol. Energy above the relaxed shape: 395.2 kJ/mol

## CC(=O)N[C@@H]1CO[C@H](OS(C)(=O)=O)C1

atom x y z x0 y0 z0 Fx Fy Fz work
C1 -0.1177 0.1540 0.2979 -0.1251 0.1567 0.2945 -2275 4987 41 15.1
C2 -0.0776 0.2111 0.1678 -0.0696 0.2033 0.1624 3773 -4056 -922 33.4
O3 -0.0974 0.3127 0.1105 -0.1011 0.3098 0.1118 -1481 2278 -75 -0.6
N4 0.0147 0.1214 0.1071 0.0207 0.1204 0.1035 -565 728 -1170 0.0
C5 0.0639 0.1600 -0.0295 0.0763 0.1549 -0.0257 2957 -4791 3055 36.4
C6 -0.0127 0.1178 -0.1421 -0.0201 0.1284 -0.1415 -8013 12899 -331 97.9
O7 0.0172 0.0142 -0.1932 0.0142 -0.0018 -0.1944 3358 -13701 -3744 106.8
C8 0.1223 -0.0625 -0.1139 0.1219 -0.0543 -0.1250 -501 1662 -4212 30.3
O9 0.0689 -0.1417 -0.0181 0.0760 -0.1382 -0.0146 1243 1566 2104 10.8
S10 0.0332 -0.2848 -0.0519 0.0298 -0.2871 -0.0455 -3535 -4704 2417 19.2
C11 -0.1282 -0.2565 -0.1007 -0.1337 -0.2656 -0.1061 -2700 -2792 -1362 23.8
O12 0.1068 -0.3338 -0.1610 0.1112 -0.3390 -0.1504 1206 -92 -678 -0.7
O13 0.0157 -0.3649 0.0703 0.0243 -0.3500 0.0816 1432 2013 -1892 10.5
C14 0.1886 0.0542 -0.0680 0.1929 0.0631 -0.0613 2698 3123 5939 39.6
H15 -0.0948 0.0606 0.3191 -0.0991 0.0537 0.3176 1682 -4048 502 10.0
H16 -0.2246 0.1553 0.2920 -0.2332 0.1678 0.2927 -869 229 482 5.3
H17 -0.0860 0.2222 0.3770 -0.0863 0.2214 0.3728 -167 -129 30 0.0
H18 0.0365 0.0294 0.1436 0.0324 0.0267 0.1378 -292 371 -65 0.3
H19 0.1014 0.2529 -0.0161 0.1042 0.2599 -0.0227 730 2903 -425 12.6
H20 -0.0039 0.1912 -0.2390 -0.0077 0.2009 -0.2217 -141 14 2382 20.9
H21 -0.1326 0.1341 -0.1183 -0.1237 0.1280 -0.1087 2261 -653 -156 11.3
H22 0.1809 -0.1118 -0.1921 0.1804 -0.1173 -0.1912 -573 -575 450 1.9
H23 -0.1940 -0.2220 -0.0186 -0.1932 -0.2190 -0.0283 695 213 -586 3.4
H24 -0.1328 -0.2034 -0.1956 -0.1296 -0.2035 -0.1951 -25 510 360 0.0
H25 -0.1716 -0.3639 -0.1293 -0.1713 -0.3649 -0.1290 995 1992 686 -0.7
H26 0.2612 0.0333 0.0324 0.2544 0.0348 0.0235 -1869 591 -2649 18.6
H27 0.2480 0.1081 -0.1416 0.2552 0.1105 -0.1370 -26 -541 -179 -1.2

Sum of the work: 505.0 kJ/mol. Energy above the relaxed shape: 483.5 kJ/mol